**Proton affinities (calculated, gas phase, 298.15 K, ±2 kJ/mol)**

**CSc1ccc(OP(=O)(O)O)o1**

ion formed: atom | proton affinity (kJ/mol)
- CSc1ccc(OP(O)(O)=[OH+])o1: O | 845.0
- C[SH+]c1ccc(OP(=O)(O)O)o1: S | 827.8
- CSc1ccc(OP(=O)(O)[OH2+])o1: O | 721.7
- CSc1ccc([OH+]P(=O)(O)O)o1: O | 707.2

**C#CCC(=O)OCC(N)=O**

- C#CCC(=O)OCC(N)=[OH+]: O | 870.9

**CN(C)CCCc1ccccc1**

- C[NH+](C)CCCc1ccccc1: N | 992.8

**COc1ccc(C=CC(=O)OCN)cc1**

- COc1ccc(C=CC(=O)OC[NH3+])cc1: N | 923.1
- COc1ccc(C=CC(=[OH+])OCN)cc1: O | 917.4
- C[OH+]c1ccc(C=CC(=O)OCN)cc1: O | 775.6

**O=CN(Cc1ccccc1)CC1CC1**

- [OH+]=CN(Cc1ccccc1)CC1CC1: O | 912.3

**C#CN1CCC(OC)C1**

- C#C[NH+]1CCC(OC)C1: N | 901.2
- C#CN1CCC([OH+]C)C1: O | 834.9

**O=C(CBr)NCC(F)(F)F**

- [OH+]=C(CBr)NCC(F)(F)F: O | 833.8